Computed reaction enthalpies from bond strengths (gas phase, 298.15 K, bond dissociation enthalpies in kJ/mol, machine-learned potential, ±1.9 kJ/mol)

NC(=O)CSCCl + [H][H] (hydrogen) → NC(=O)CS + CCl (chloromethane)
Broken: S-C in NC(=O)CSCCl 296, H-H in [H][H] (hydrogen) 435
Formed: S-H in NC(=O)CS 364, C-H in CCl (chloromethane) 415
ΔH = 731 - 779 = -48 kJ/mol

COC(=O)CC(C)CN + C (methane) → CC (ethane) + CC(CN)CC(=O)O
Broken: C-O in COC(=O)CC(C)CN 365, C-H in C (methane) 438
Formed: C-C in CC (ethane) 377, O-H in CC(CN)CC(=O)O 457
ΔH = 803 - 834 = -31 kJ/mol

C=CCC(C)N + OO (hydrogen peroxide) → C=C(O)CC(C)N + O (water)
Broken: C-H in C=CCC(C)N 450, O-O in OO (hydrogen peroxide) 210
Formed: C-O in C=C(O)CC(C)N 470, H-O in O (water) 496
ΔH = 660 - 966 = -306 kJ/mol